Computed positions (Å), molecules relaxed and distorted. Atoms in the order of the SMILES, hydrogens last

**C=C[C@@H](OC/C=C/N(C)C)c1ccncc1**

10.739 eV higher:
atom x y z
C1 -1.782 3.324 1.816
C2 -2.199 2.330 1.317
C3 -1.467 1.054 0.684
O4 -2.225 0.877 -0.508
C5 -2.235 -0.404 -0.963
C6 -1.121 -1.136 -1.258
C7 -0.460 -2.049 -0.477
N8 0.666 -2.446 -0.325
C9 1.021 -3.765 0.085
C10 1.705 -2.137 -1.258
C11 -0.182 1.367 0.405
C12 0.226 2.133 -0.573
C13 1.790 2.198 -0.875
N14 2.744 1.677 0.301
C15 2.215 0.952 1.141
C16 0.808 0.773 1.245
H17 -2.275 4.155 2.467
H18 -0.727 3.608 1.755
H19 -3.258 2.221 1.303
H20 -1.807 0.159 1.214
H21 -2.934 -0.361 -2.016
H22 -2.876 -1.036 -0.400
H23 -0.303 -0.428 -2.032
H24 -1.204 -2.455 0.262
H25 0.383 -4.062 0.764
H26 0.787 -4.441 -1.005
H27 2.034 -4.068 0.444
H28 1.948 -0.688 -1.146
H29 2.787 -2.197 -1.100
H30 1.662 -2.262 -2.422
H31 -0.365 2.584 -1.233
H32 2.152 2.970 -1.565
H33 2.919 0.717 2.047
H34 0.526 0.151 2.184

Relaxed:
atom x y z
C1 -1.658 3.354 1.843
C2 -2.260 2.296 1.304
C3 -1.577 1.145 0.620
O4 -2.239 0.967 -0.622
C5 -2.245 -0.393 -1.081
C6 -0.884 -0.974 -1.246
C7 -0.431 -1.937 -0.426
N8 0.858 -2.411 -0.333
C9 1.006 -3.813 0.001
C10 1.815 -1.910 -1.291
C11 -0.091 1.358 0.450
C12 0.404 2.136 -0.591
C13 1.776 2.311 -0.705
N14 2.671 1.779 0.137
C15 2.182 1.046 1.140
C16 0.826 0.810 1.337
H17 -2.234 4.129 2.328
H18 -0.584 3.473 1.816
H19 -3.340 2.208 1.338
H20 -1.723 0.246 1.234
H21 -2.785 -0.344 -2.026
H22 -2.827 -1.004 -0.381
H23 -0.236 -0.521 -1.985
H24 -1.110 -2.381 0.297
H25 0.287 -4.079 0.773
H26 0.841 -4.467 -0.865
H27 2.009 -3.992 0.384
H28 1.843 -0.822 -1.251
H29 2.803 -2.286 -1.032
H30 1.578 -2.220 -2.317
H31 -0.271 2.578 -1.310
H32 2.185 2.907 -1.512
H33 2.912 0.618 1.815
H34 0.498 0.188 2.159

**CC(=O)O[C@@H](O)/C=C\CO**

3.038 eV higher:
atom x y z
C1 -1.446 -3.041 1.378
C2 -1.036 -2.006 0.500
O3 -1.294 -2.125 -0.687
O4 -0.393 -1.003 1.013
C5 0.200 -0.165 -0.092
O6 -0.928 0.417 -0.646
C7 0.987 0.937 0.693
C8 1.571 1.969 0.030
C9 1.429 2.278 -1.387
O10 0.169 3.080 -1.503
H11 -0.549 -3.341 2.036
H12 -2.110 -2.508 2.205
H13 -1.912 -4.012 1.162
H14 0.658 -0.543 -0.739
H15 -1.417 -0.081 -1.199
H16 1.066 0.785 1.777
H17 2.134 2.648 0.711
H18 1.285 1.264 -1.942
H19 2.333 2.901 -1.757
H20 -0.580 2.535 -1.348

Relaxed:
atom x y z
C1 -1.439 -3.022 1.526
C2 -1.047 -2.059 0.451
O3 -1.345 -2.154 -0.717
O4 -0.319 -1.040 0.938
C5 0.119 -0.094 -0.054
O6 -0.966 0.571 -0.625
C7 0.998 0.885 0.660
C8 1.558 1.935 0.059
C9 1.361 2.271 -1.393
O10 0.224 3.095 -1.587
H11 -0.559 -3.338 2.080
H12 -2.106 -2.518 2.224
H13 -1.941 -3.874 1.084
H14 0.652 -0.664 -0.817
H15 -1.428 -0.087 -1.160
H16 1.134 0.707 1.718
H17 2.140 2.624 0.656
H18 1.278 1.356 -1.988
H19 2.212 2.834 -1.768
H20 -0.527 2.572 -1.287